## Bond lengths and angles of C[C@@H]1c2cccc(C#N)c2[C@@H](Cl)C(Cl)(Cl)[C@H]1C(N)=O (calculated, gas phase, atoms numbered as in the SMILES, hydrogens last)

{"bond": "C1-C2", "length_angstrom": 1.522}
{"bond": "C2-C3", "length_angstrom": 1.509}
{"bond": "C3:C4", "length_angstrom": 1.392}
{"bond": "C4:C5", "length_angstrom": 1.392}
{"bond": "C5:C6", "length_angstrom": 1.385}
{"bond": "C6:C7", "length_angstrom": 1.396}
{"bond": "C7-C8", "length_angstrom": 1.435}
{"bond": "C8#N9", "length_angstrom": 1.158}
{"bond": "C7:C10", "length_angstrom": 1.397}
{"bond": "C10-C11", "length_angstrom": 1.497}
{"bond": "C11-Cl12", "length_angstrom": 1.788}
{"bond": "C11-C13", "length_angstrom": 1.535}
{"bond": "C13-Cl14", "length_angstrom": 1.800}
{"bond": "C13-Cl15", "length_angstrom": 1.777}
{"bond": "C13-C16", "length_angstrom": 1.554}
{"bond": "C16-C17", "length_angstrom": 1.536}
{"bond": "C17-N18", "length_angstrom": 1.362}
{"bond": "C17=O19", "length_angstrom": 1.211}
{"bond": "C16-C2", "length_angstrom": 1.543}
{"bond": "C10:C3", "length_angstrom": 1.397}

{"angle": "C1-C2-C3", "value_degrees": 114.1}
{"angle": "C1-C2-C16", "value_degrees": 109.2}
{"angle": "C3-C2-C16", "value_degrees": 112.4}
{"angle": "C2-C3-C4", "value_degrees": 123.4}
{"angle": "C2-C3-C10", "value_degrees": 117.9}
{"angle": "C4-C3-C10", "value_degrees": 118.7}
{"angle": "C3-C4-C5", "value_degrees": 121.0}
{"angle": "C4-C5-C6", "value_degrees": 120.4}
{"angle": "C5-C6-C7", "value_degrees": 119.2}
{"angle": "C6-C7-C8", "value_degrees": 119.5}
{"angle": "C6-C7-C10", "value_degrees": 120.5}
{"angle": "C8-C7-C10", "value_degrees": 120.1}
{"angle": "C7-C8-N9", "value_degrees": 179.4}
{"angle": "C7-C10-C11", "value_degrees": 121.4}